# Conformers of CC(C)(C)C/C=N\CBr, computed (gas phase, atoms numbered as in the SMILES, hydrogens last, ±0.1 kcal/mol)

conformer: shape, ΔE (kcal/mol)
1: C1-C2-C5-C6 56°; C2-C5-C6-N7 111°; C6-N7-C8-Br9 81°, 0.00
2: C1-C2-C5-C6 65°; C2-C5-C6-N7 137°; C6-N7-C8-Br9 -82°, 0.11
3: C1-C2-C5-C6 -55°; C2-C5-C6-N7 -104°; C6-N7-C8-Br9 123°, 0.82